Calculated isomers (gas phase, 298.15 K):

C12H22O2 (±0.03 eV)

isomer: ΔH relative to the lowest isomer listed (eV)
CC(=O)O[C@H]1CCCC[C@H]1C(C)(C)C: 0.000
COC(=O)[C@H]1CCCC[C@@H]1C(C)(C)C: 0.274
CC(=O)O[C@H](CC(C)(C)C)C1CCC1: 0.945
C=C[C@H](OC/C=C/COC)C(C)(C)C: 2.929
C=C[C@H](COC)OC/C=C/C(C)(C)C: 2.939

C14H20BrN5O2S2 (±0.015 eV)

CC#CCNc1c(S(N)(=O)=O)ncc(NN)c1S[C@H]1CCC[C@H]1Br: 0.000
CC#CCNc1c(S(N)(=O)=O)ncc(NN)c1S[C@H]1CCC[C@@H]1Br: 0.030

C3H4N4O (±0.008 eV)

O/N=C\n1ccnn1: 0.000
O/N=C/n1ccnn1: 0.010

C15H19F3NO2P (±0.014 eV)

CP(C)[C@H]1CC[C@H](C(=O)Nc2ccccc2OC(F)(F)F)C1: 0.000
CP(C)[C@H]1CC[C@@H](C(=O)Nc2ccccc2OC(F)(F)F)C1: 0.013

C12H13FO3 (±0.03 eV)

O=C1OC[C@H](CCO)[C@H]1c1ccc(F)cc1: 0.000
COc1ccc([C@H]2C(=O)OC[C@@H]2CF)cc1: 0.362
COC[C@H]1COC(=O)[C@@H]1c1ccc(F)cc1: 0.416
C=C[C@H](OC)OC(=O)Cc1ccc(F)cc1: 0.917
C=C[C@H](CF)OC(=O)COc1ccccc1: 1.184
C=C[C@H](OC(=O)CF)c1ccc(OC)cc1: 1.206

C10H11NS (±0.01 eV)

S[C@H]1C[C@@H]1/C=C/c1ccncc1: 0.000
S[C@H]1C[C@H]1/C=C/c1ccncc1: 0.014
S[C@H]1C[C@@H]1/C=C\c1ccncc1: 0.079
S[C@H]1C[C@H]1/C=C\c1ccncc1: 0.102

C12H12O4 (±0.03 eV)

O=C(O)CC(=O)CC(=O)Cc1ccccc1: 0.000
CC(=O)COC(=O)c1cccc(C(C)=O)c1: 0.125
COC(=O)[C@H](C=O)/C=C\Oc1ccccc1: 1.605

C5H8O2 (±0.014 eV)

C[C@H]1CCC(=O)O1: 0.000
COC(=O)C1CC1 (methoxycarbonylcyclopropane): 1.053
CC(=O)/C=C/CO: 1.230
C=C(O)/C=C/OC: 1.901
C=C[C@H]1COCO1: 1.906
C#CCCC(O)O: 2.082